Calculated isomers (gas phase, 298.15 K):

**C14H14F3N3OS (±1.3 kJ/mol)**

| isomer | relative enthalpy (kJ/mol) |
| --- | --- |
| O[C@H](c1nnsn1)[C@@H]1CCCCc2cc(C(F)(F)F)ccc21 | 0.0 |
| O[C@H](c1nnsn1)[C@H]1CCCCc2cc(C(F)(F)F)ccc21 | 6.5 |

**C10H12N2 (±0.9 kJ/mol)**

| isomer | relative enthalpy (kJ/mol) |
| --- | --- |
| C=CCN/C=C/c1ccncc1 | 0.0 |
| C=CCN/C=C\c1ccncc1 | 3.5 |

**C10H20ClNO (±2 kJ/mol)**

| isomer | relative enthalpy (kJ/mol) |
| --- | --- |
| CC(=O)NC[C@H](Cl)CCC(C)(C)C | 0.0 |
| CCO[C@H](N)[C@@H]1CCC[C@@H](Cl)CC1 | 98.1 |
| C[C@]1(CCO)CCCNCC[C@@H]1Cl | 147.4 |

**C12H13ClO (±1 kJ/mol)**

| isomer | relative enthalpy (kJ/mol) |
| --- | --- |
| C=CO[C@H](/C=C/c1ccccc1)CCl | 0.0 |
| C=CO[C@H](/C=C\c1ccccc1)CCl | 3.9 |

**C15H25N3O5S (±1.4 kJ/mol)**

| isomer | relative enthalpy (kJ/mol) |
| --- | --- |
| O=S(=O)(N[C@H]1CC[C@]2(CO)[C@@H]3NCOCC[C@]32C1)[C@H]1C[C@@H]1/C=N/O | 0.0 |
| O=S(=O)(N[C@H]1CC[C@@]2(CO)[C@H]3NCOCC[C@@]32C1)[C@@H]1C[C@H]1/C=N\O | 14.8 |
| O=S(=O)(N[C@H]1CC[C@]2(CO)[C@@H]3NCOCC[C@@]32C1)[C@H]1C[C@H]1/C=N/O | 113.5 |

**C10H15NOS (±1 kJ/mol)**

| isomer | relative enthalpy (kJ/mol) |
| --- | --- |
| O=C(NC1CC1)[C@H]1CSC[C@H]2C[C@H]21 | 0.0 |
| O=C(NC1CC1)[C@H]1CSC[C@@H]2C[C@@H]21 | 4.8 |
| O=C(NC1CC1)[C@H]1CSC[C@H]2C[C@@H]21 | 85.6 |
| O=C(NC1CC1)[C@H]1CSC[C@@H]2C[C@H]21 | 88.7 |